Bond dissociation enthalpy by substituent, calculated (gas phase, 298.15 K, ±0.02 eV):

| substituent | molecule | product | bond dissociation enthalpy (eV) |
| --- | --- | --- | --- |
| bromo | C#Cc1cc2cccc(Br)c2[nH]1 | C#Cc1cc2[c]ccc(Br)c2[nH]1 + [H] | 4.936 |
| methoxy | C#Cc1cc2cccc(OC)c2[nH]1 | C#Cc1cc2[c]ccc(OC)c2[nH]1 + [H] | 4.950 |
| mercapto | C#Cc1cc2cccc(S)c2[nH]1 | C#Cc1cc2[c]ccc(S)c2[nH]1 + [H] | 4.919 |
| aminomethyl | C#Cc1cc2cccc(CN)c2[nH]1 | C#Cc1cc2[c]ccc(CN)c2[nH]1 + [H] | 4.913 |
| fluoro | C#Cc1cc2cccc(F)c2[nH]1 | C#Cc1cc2[c]ccc(F)c2[nH]1 + [H] | 4.952 |
| cyano | C#Cc1cc2cccc(C#N)c2[nH]1 | C#Cc1cc2[c]ccc(C#N)c2[nH]1 + [H] | 4.926 |
| chloro | C#Cc1cc2cccc(Cl)c2[nH]1 | C#Cc1cc2[c]ccc(Cl)c2[nH]1 + [H] | 4.939 |
| benzyl | C#Cc1cc2cccc(Cc3ccccc3)c2[nH]1 | C#Cc1cc2[c]ccc(Cc3ccccc3)c2[nH]1 + [H] | 4.918 |
| carbamoyl | C#Cc1cc2cccc(C(N)=O)c2[nH]1 | C#Cc1cc2[c]ccc(C(N)=O)c2[nH]1 + [H] | 4.911 |
| isopropyl | C#Cc1cc2cccc(C(C)C)c2[nH]1 | C#Cc1cc2[c]ccc(C(C)C)c2[nH]1 + [H] | 4.921 |
| H | C#Cc1cc2ccccc2[nH]1 | C#Cc1cc2[c]cccc2[nH]1 + [H] | 4.911 |
| trifluoromethyl | C#Cc1cc2cccc(C(F)(F)F)c2[nH]1 | C#Cc1cc2[c]ccc(C(F)(F)F)c2[nH]1 + [H] | 4.925 |
| methylsulfonyl | C#Cc1cc2cccc(S(C)(=O)=O)c2[nH]1 | C#Cc1cc2[c]ccc(S(C)(=O)=O)c2[nH]1 + [H] | 4.916 |
| acetoxy | C#Cc1cc2cccc(OC(C)=O)c2[nH]1 | C#Cc1cc2[c]ccc(OC(C)=O)c2[nH]1 + [H] | 4.940 |
| formyl | C#Cc1cc2cccc(C=O)c2[nH]1 | C#Cc1cc2[c]ccc(C=O)c2[nH]1 + [H] | 4.907 |
| carboxy | C#Cc1cc2cccc(C(=O)O)c2[nH]1 | C#Cc1cc2[c]ccc(C(=O)O)c2[nH]1 + [H] | 4.909 |
| hydroxymethyl | C#Cc1cc2cccc(CO)c2[nH]1 | C#Cc1cc2[c]ccc(CO)c2[nH]1 + [H] | 4.915 |
| ethyl | C#Cc1cc2cccc(CC)c2[nH]1 | C#Cc1cc2[c]ccc(CC)c2[nH]1 + [H] | 4.920 |
| tert-butyl | C#Cc1cc2cccc(C(C)(C)C)c2[nH]1 | C#Cc1cc2[c]ccc(C(C)(C)C)c2[nH]1 + [H] | 4.923 |
| acetamido | C#Cc1cc2cccc(NC(C)=O)c2[nH]1 | C#Cc1cc2[c]ccc(NC(C)=O)c2[nH]1 + [H] | 4.939 |

| substituent | molecule | product | bond dissociation enthalpy (eV) |
| --- | --- | --- | --- |
| hydroxymethyl | NC(O)(F)CCO | [NH2] + OCC[C](O)F | 4.183 |
| propynyl | CC#CCC(N)(O)F | CC#CC[C](O)F + [NH2] | 4.215 |
| methylthio | CSCC(N)(O)F | CSC[C](O)F + [NH2] | 4.191 |
| cyanomethyl | N#CCCC(N)(O)F | N#CCC[C](O)F + [NH2] | 4.155 |
| chloro | NC(O)(F)CCl | [NH2] + O[C](F)CCl | 4.181 |
| H | CC(N)(O)F | C[C](O)F + [NH2] | 4.105 |

| substituent | molecule | product | bond dissociation enthalpy (eV) |
| --- | --- | --- | --- |
| 4-pyridyl | O=CC(CO)c1ccncc1 | O=C[CH]c1ccncc1 + [CH2]O | 3.131 |
| chloro | O=CC(Cl)CO | O=C[CH]Cl + [CH2]O | 3.374 |
| methyl | CC(C=O)CO | C[CH]C=O + [CH2]O | 3.352 |
| acetyl | CC(=O)C(C=O)CO | CC(=O)[CH]C=O + [CH2]O | 3.380 |
| dimethylamino | CN(C)C(C=O)CO | CN(C)[CH]C=O + [CH2]O | 2.718 |
| 2-hydroxyethyl | O=CC(CO)CCO | O=C[CH]CCO + [CH2]O | 3.402 |
| H | O=CCCO | [CH2]C=O + [CH2]O | 3.541 |
| carboxymethyl | O=CC(CO)CC(=O)O | O=C[CH]CC(=O)O + [CH2]O | 3.414 |
| fluoro | O=CC(F)CO | O=C[CH]F + [CH2]O | 3.410 |